**Computed isomers (gas phase, 298.15 K)**

C5H7F3N2OS (±0.5 kcal/mol):

isomer	enthalpy above the lowest of these (kcal/mol)
CC(=O)CNC(=S)NC(F)(F)F	0.0
CS[C@](N)(C#N)COC(F)(F)F	19.3
C=C(C)NC(=S)NOC(F)(F)F	49.6
C=CCNC(=S)NOC(F)(F)F	52.8

C11H17N (±0.2 kcal/mol):

isomer	enthalpy above the lowest of these (kcal/mol)
N#CC[C@@H]1CC[C@@H](C2CC2)CC1	0.0
N#CC[C@@H]1CC[C@H](C2CC2)CC1	1.6